## Heats of reaction, calculated (gas phase, 298.15 K, ±3 kJ/mol)

reaction: type | heat of reaction (kJ/mol) | Gibbs energy of reaction (kJ/mol)
- BCc1ccc([N+](=O)[O-])cc1 + C ⇌ BC + Cc1ccc([N+](=O)[O-])cc1: exchange of groups with methane | 3.7 | -7.6